Relaxed molecules: computed positions (Å); atoms in no particular order

atom x y z
O1 -0.507 0.954 -1.326
H2 -1.116 1.362 0.702
C3 -0.733 -0.506 0.653
H4 1.401 -1.037 1.461
S5 0.245 -1.700 1.581
H6 1.211 1.317 -0.123
C7 -0.153 -0.295 -0.724
C8 0.865 0.721 -0.957
H9 1.542 0.610 -1.792
H10 -1.713 -0.983 0.557
O11 -0.831 0.707 1.353
H12 -0.207 -1.151 -1.385

Bonds of each atom but hydrogen, with their lengths:
O1: C7 1.431, C8 1.440
C3: S5 1.801, C7 1.509, H10 1.094, O11 1.404
S5: C3 1.801, H4 1.338
C7: O1 1.431, C3 1.509, C8 1.457, H12 1.083
C8: O1 1.440, H6 1.082, C7 1.457, H9 1.081
O11: H2 0.966, C3 1.404

SMILES: O[C@H](S)[C@@H]1CO1

Atoms in the order of the SMILES: O11, C3, S5, C7, C8, O1


atom x y z
H1 1.351 -1.881 -3.215
H2 2.215 -4.538 0.298
H3 0.160 1.490 3.193
H4 -0.805 3.113 -1.027
H5 1.245 1.997 1.891
C6 -0.025 1.802 -2.523
H7 0.476 -4.871 0.091
H8 1.062 -4.060 1.561
C9 -0.337 1.178 -0.206
H10 -2.165 3.073 0.778
C11 0.451 1.299 2.159
C12 0.160 -0.091 -0.515
C13 0.464 0.540 -2.814
H14 -1.524 -0.535 1.593
H15 -0.098 2.546 -3.305
H16 1.675 -3.743 -1.842
H17 0.773 0.296 -3.822
H18 -2.735 0.605 1.007
H19 0.239 -0.837 0.259
H20 0.855 0.289 2.101
H21 -1.572 3.056 2.438
C22 -0.425 2.122 -1.226
C23 1.082 -1.748 -2.175
C24 1.280 -2.830 -1.410
C25 -0.757 1.474 1.232
C26 1.207 -4.167 0.491
H27 -2.166 0.698 2.680
C28 -1.286 2.897 1.397
C29 0.564 -0.432 -1.809
H30 -0.529 3.638 1.143
C31 -1.862 0.499 1.651
O32 1.029 -2.879 -0.076

Bonds of each atom but hydrogen, with their lengths:
C6: C13 1.384, H15 1.082, C22 1.394
C9: C12 1.397, C22 1.393, C25 1.527
C11: H3 1.091, H5 1.091, H20 1.089, C25 1.533
C12: C9 1.397, H19 1.078, C29 1.398
C13: C6 1.384, H17 1.082, C29 1.402
C22: H4 1.080, C6 1.394, C9 1.393
C23: H1 1.082, C24 1.340, C29 1.461
C24: H16 1.085, C23 1.340, O32 1.358
C25: C9 1.527, C11 1.533, C28 1.527, C31 1.532
C26: H2 1.091, H7 1.091, H8 1.085, O32 1.418
C28: H10 1.089, H21 1.091, C25 1.527, H30 1.089
C29: C12 1.398, C13 1.402, C23 1.461
C31: H14 1.089, H18 1.090, C25 1.532, H27 1.091
O32: C24 1.358, C26 1.418

Double bond: C23=C24
Aromatic bonds: C6:C13, C6:C22, C9:C12, C9:C22, C12:C29, C13:C29

SMILES: CO/C=C\c1cccc(C(C)(C)C)c1

Atoms in the order of the SMILES: C26, O32, C24, C23, C29, C13, C6, C22, C9, C25, C28, C31, C11, C12


atom x y z
H1 0.946 -0.177 -1.851
F2 -1.441 1.949 1.677
C3 -0.805 -1.080 0.892
H4 -2.361 0.667 -0.266
N5 -0.638 2.202 -2.416
C6 -1.497 0.545 -0.917
H7 -0.150 -2.489 2.365
C8 2.258 -3.279 1.377
C9 0.701 -0.688 -0.929
H10 2.535 -1.791 -0.885
O11 -0.450 2.689 -0.183
H12 2.010 -4.282 1.028
O13 -0.020 3.445 -2.517
C14 -0.513 -0.422 -0.298
C15 -0.880 1.873 -1.213
H16 -1.856 0.162 -1.872
C17 0.093 -1.991 1.436
H18 3.283 -3.068 1.076
H19 0.076 3.543 -3.467
F20 -2.528 3.257 0.368
C21 1.595 -1.598 -0.382
C22 1.305 -2.267 0.807
H23 2.216 -3.288 2.465
C24 -1.309 2.963 0.821
F25 -0.837 3.999 1.484
H26 -1.736 -0.873 1.403

Bonds of each atom but hydrogen, with their lengths:
F2: C24 1.334
C3: C14 1.391, C17 1.390, H26 1.082
N5: O13 1.392, C15 1.270
C6: H4 1.089, C14 1.512, C15 1.494, H16 1.090
C8: H12 1.091, H18 1.089, C22 1.502, H23 1.089
C9: H1 1.082, C14 1.394, C21 1.388
O11: C15 1.383, C24 1.349
O13: N5 1.392, H19 0.960
C14: C3 1.391, C6 1.512, C9 1.394
C15: N5 1.270, C6 1.494, O11 1.383
C17: C3 1.390, H7 1.082, C22 1.393
F20: C24 1.333
C21: C9 1.388, H10 1.083, C22 1.395
C22: C8 1.502, C17 1.393, C21 1.395
C24: F2 1.334, O11 1.349, F20 1.333, F25 1.317
F25: C24 1.317

Double bond: N5=C15
Aromatic bonds: C3:C14, C3:C17, C9:C14, C9:C21, C17:C22, C21:C22

SMILES: Cc1ccc(C/C(=N/O)OC(F)(F)F)cc1

Atoms in the order of the SMILES: C8, C22, C17, C3, C14, C6, C15, N5, O13, O11, C24, F2, F20, F25, C9, C21